# Computed bond lengths and angles (gas phase, atoms numbered as in the SMILES, hydrogens last)

## CC(C)[C@@H]1C[C@@H]1/N=N/[C@H]1CSCc2c1ccc1c2CCN1

bond	length (Å)
C1-C2	1.524
C2-C3	1.524
C2-C4	1.510
C4-C5	1.494
C5-C6	1.509
C6-N7	1.428
N7=N8	1.242
N8-C9	1.477
C9-C10	1.528
C10-S11	1.821
S11-C12	1.818
C12-C13	1.496
C13:C14	1.405
C14:C15	1.391
C15:C16	1.395
C16:C17	1.387
C17:C18	1.398
C18-C19	1.508
C19-C20	1.536
C20-N21	1.470
C6-C4	1.512
C14-C9	1.502
N21-C17	1.399
C18:C13	1.383

angle	value (degrees)
C1-C2-C3	111.2
C1-C2-C4	110.7
C3-C2-C4	109.8
C2-C4-C5	120.9
C2-C4-C6	121.3
C5-C4-C6	60.3
C4-C5-C6	60.4
C5-C6-N7	115.5
C5-C6-C4	59.3
N7-C6-C4	116.1
C6-N7-N8	112.9
N7-N8-C9	111.8
N8-C9-C10	108.8
N8-C9-C14	109.0

## C=CN(C(=O)OC)C(=O)N(C(=O)[C@@]1(C)CCS[C@@H](Cl)N1)C1CC1

bond	length (Å)
C1=C2	1.332
C2-N3	1.413
N3-C4	1.417
C4=O5	1.198
C4-O6	1.328
O6-C7	1.433
N3-C8	1.393
C8=O9	1.203
C8-N10	1.425
N10-C11	1.384
C11=O12	1.213
C11-C13	1.535
C13-C14	1.532
C13-C15	1.536
C15-C16	1.523
C16-S17	1.818
S17-C18	1.820
C18-Cl19	1.776
C18-N20	1.432
N10-C21	1.445
C21-C22	1.500
C22-C23	1.502
N20-C13	1.472
C23-C21	1.497

angle	value (degrees)
C1-C2-N3	127.2
C2-N3-C4	119.9
C2-N3-C8	121.7
C4-N3-C8	117.7
N3-C4-O5	124.2
N3-C4-O6	110.3
O5-C4-O6	125.5
C4-O6-C7	114.0
N3-C8-O9	123.1
N3-C8-N10	113.8
O9-C8-N10	123.0
C8-N10-C11	124.8
C8-N10-C21	117.1
C11-N10-C21	116.9